# Reaction energies (computed, isolated molecules, 298.15 K, ±0.03 eV)

reaction: type, reaction enthalpy (eV), Gibbs energy of reaction (eV)
- CC(C)C(CN(C)C)C(=O)O + ClCl → CC(C)C(CN(C)CCl)C(=O)O + Cl: chlorination of a saturated carbon, -1.440, -1.461
- CC(C)C(CN(C)C)C(=O)O + CO → COC(=O)C(CN(C)C)C(C)C + O: esterification with methanol, -0.169, -0.150
- CC(C)C(CN(C)C)C(=O)O → CC(C)CCN(C)C + O=C=O: loss of carbon dioxide, -0.194, -0.699
- CC(C)C(CN(C)C)C(=O)O + CN → CNC(=O)C(CN(C)C)C(C)C + O: condensation of the acid with methylamine, -0.285, -0.273
- CC(=O)NC1OC1CN + O → CC(=O)NC(O)C(O)CN: opening of the epoxide with water, -1.076, -0.609
- CC(=O)NC1OC1CN + ClCl → CC(=O)NC1OC1C(N)Cl + Cl: chlorination of a saturated carbon, -1.444, -1.414
- CC(=O)NC1OC1CN + C → CC(=O)NC1OC1C + CN: exchange of groups with methane, 0.314, 0.187
- CC(=O)NC1OC1CN + O → CC(=O)O + NCC1OC1N: hydrolysis of the C(=O)-N bond, 0.160, 0.099
- CSC(NC(=O)c1ccccc1)C(F)(F)F + O[N+](=O)[O-] → CSC(NC(=O)c1ccc([N+](=O)[O-])cc1)C(F)(F)F + O: nitration of the aromatic ring with nitric acid, -1.249, -1.183
- CSC(NC(=O)c1ccccc1)C(F)(F)F + ClCl → CSC(NC(=O)c1ccccc1Cl)C(F)(F)F + Cl: chlorination of the aromatic ring, -1.176, -1.138
- CSC(NC(=O)c1ccccc1)C(F)(F)F + O → CSC(N)C(F)(F)F + O=C(O)c1ccccc1: hydrolysis of the C(=O)-N bond, 0.148, 0.058
- CSC(NC(=O)c1ccccc1)C(F)(F)F + ClCl → CSC(Cl)(NC(=O)c1ccccc1)C(F)(F)F + Cl: chlorination of a saturated carbon, -0.858, -0.796